Proton affinities, computed (isolated molecules, 298.15 K, ±0.019 eV)

O=C(CBr)NCF

ion formed	atom	proton affinity (eV)
[OH+]=C(CBr)NCF	O	8.611

O=C(CBr)NCO

ion formed	atom	proton affinity (eV)
OCNC(=[OH+])CBr	O	8.771

O=C(CBr)NC[N+](=O)[O-]

ion formed	atom	proton affinity (eV)
O=[N+]([O-])CNC(=[OH+])CBr	O	8.438

O=C(CBr)NC[SiH3]

ion formed	atom	proton affinity (eV)
[OH+]=C(CBr)NC[SiH3]	O	9.046